# Electron affinities of radicals, calculated (isolated molecules, 298.15 K, ±0.6 kcal/mol)

radical: anion; electron affinity (kcal/mol)
- [CH2]C(=O)c1cc(C(=O)OC)ccn1: [CH2-]C(=O)c1cc(C(=O)OC)ccn1; 50.4
- COC(=O)c1ccnc(C([NH])=O)c1: COC(=O)c1ccnc(C([NH-])=O)c1; 71.5
- COC(=O)c1ccnc(C[O])c1: COC(=O)c1ccnc(C[O-])c1; 53.9
- COC(=O)c1ccnc([NH])c1: COC(=O)c1ccnc([NH-])c1; 52.6
- COC(=O)c1ccnc([N]C(C)=O)c1: COC(=O)c1ccnc([N-]C(C)=O)c1; 71.7
- [CH2]C(=O)Nc1cc(C(=O)OC)ccn1: [CH2-]C(=O)Nc1cc(C(=O)OC)ccn1; 50.2
- COC(=O)c1ccnc([S])c1: COC(=O)c1ccnc([S-])c1; 65.0